**Geometry of CC(C)(C)c1cccc(OC(=O)c2cc(N)cnc2N)c1, C16H19N3O2, calculated (isolated molecules, Å, at the energy minimum)**

40
C16H19N3O2
C 3.9791 1.8589 -1.7887
H -5.0255 -4.7748 -1.0241
H 2.4383 3.4705 0.8558
H 3.5397 4.1541 -0.3486
O -0.4942 -1.3213 0.3686
C 0.7731 -0.7560 0.5103
C 2.8108 2.1793 -0.8502
C -5.2073 -2.5613 0.2920
N -4.1317 -4.5555 -0.6135
H -3.2911 1.0188 1.7559
H 3.7055 -1.3971 2.0210
C -1.5545 -0.5941 0.8090
H 1.3269 2.0542 -2.4397
H 2.0188 3.6558 -2.1952
C 1.6822 -1.4159 1.3119
H 4.3274 0.6291 0.7962
H 0.8205 3.0393 -1.0588
N -5.2156 -1.3423 0.8129
C -4.0512 -0.6936 0.9606
H 3.6851 1.1159 -2.5305
H 4.8369 1.4697 -1.2420
H -6.1757 -3.0427 0.2018
O -1.4300 0.4937 1.3227
C 1.1082 0.3892 -0.1993
C 3.2510 3.2373 0.1678
H 1.3845 -2.3065 1.8454
H 4.2946 2.7623 -2.3127
C -2.8549 -2.5797 0.0438
C -4.0598 -3.2385 -0.1270
C 3.3202 0.2469 0.7048
C -2.8267 -1.2963 0.5929
H 0.3500 0.8601 -0.8049
C 2.3943 0.9140 -0.1079
H 4.1038 2.8978 0.7543
N -4.1369 0.5744 1.4449
H -5.0189 0.8237 1.8521
H -3.3955 -4.7761 -1.2651
H -1.9241 -3.0522 -0.2359
C 2.9726 -0.9004 1.4015
C 1.6700 2.7593 -1.6822

Rotational constants (GHz): 0.674, 0.137, 0.127